# Tautomeric equilibria (computed, isolated molecules, 298.15 K, from a machine-learned potential, ±1.9 kJ/mol)

tautomer A	tautomer B	ΔH (A to B) (kJ/mol)	ΔG (A to B) (kJ/mol)	B at equilibrium (%)
CC(=O)NC1OC1S	C=C(O)NC1OC1S	101.4	104.5	<1
CC(=O)NC1OC1S	CC(O)=NC1OC1S	31.5	36.9	<1
CSc1cccc(Cc2ccccc2)n1	CSC1=CC=CC(=Cc2ccccc2)N1	84.4	82.7	<1
C#CCCC(=O)N=CC1CCC1	C#CCC=C(O)N=CC1CCC1	58.7	62.5	<1